**Reaction energies (calculated, gas phase, 298.15 K, ±0.6 kcal/mol)**

reaction,heat of reaction (kcal/mol)
CC(C#N)CC(C)(C)C + C ⇌ CC + CC(C)CC(C)C#N,3.4
CC(C#N)CC(C)(C)C + O ⇌ CC(CC(C)(C)C)C(N)=O,-17.2
CC(C#N)CC(C)(C)C + ClCl ⇌ CC(C#N)C(Cl)C(C)(C)C + Cl,-28.5
CC(C#N)CC(C)(C)C + ClCl ⇌ CC(C#N)CC(C)(C)CCl + Cl,-29.4